Calculated conformers (gas phase, atoms numbered as in the SMILES, hydrogens last, machine-learned potential, ±0.1 kcal/mol)

CC(=O)c1cc(C(=O)N[C@@H]2CCCC[C@H]2[Si](C)(C)C)ncn1

conformer	shape	relative energy (kcal/mol)
1	C1-C2-C4-C5 -179°; C5-C6-C7-O8 1°; C6-C7-N9-C10 179°; C7-N9-C10-C11 -100°; C14-C15-Si16-C17 -37°; N9 on C10 equatorial; Si16 on C15 equatorial	0.00
2	C1-C2-C4-C5 -179°; C5-C6-C7-O8 1°; C6-C7-N9-C10 178°; C7-N9-C10-C11 -95°; C14-C15-Si16-C17 -154°; N9 on C10 equatorial; Si16 on C15 equatorial	0.00
3	C1-C2-C4-C5 179°; C5-C6-C7-O8 -2°; C6-C7-N9-C10 178°; C7-N9-C10-C11 66°; C14-C15-Si16-C17 -160°; N9 on C10 equatorial; Si16 on C15 equatorial	1.50
4	C1-C2-C4-C5 -178°; C5-C6-C7-O8 3°; C6-C7-N9-C10 -178°; C7-N9-C10-C11 -158°; C14-C15-Si16-C17 -39°; N9 on C10 axial; Si16 on C15 axial	2.85
5	C1-C2-C4-C5 179°; C5-C6-C7-O8 -2°; C6-C7-N9-C10 180°; C7-N9-C10-C11 -79°; C14-C15-Si16-C17 -69°; N9 on C10 axial; Si16 on C15 axial	3.20

CC(=O)c1cc(C(C)(C)C)c(NCCl)nn1

conformer	shape	relative energy (kcal/mol)
1	C1-C2-C4-C5 -178°; C5-C6-C7-C8 -1°; C6-C11-N12-C13 163°; C11-N12-C13-Cl14 -75°	0.00
2	C1-C2-C4-C5 -179°; C5-C6-C7-C8 121°; C6-C11-N12-C13 -172°; C11-N12-C13-Cl14 178°	2.62

CC(=O)c1cc(C(C)(C)C)cc(NC(C)(C)C)c1OC(F)(F)F

conformer	shape	relative energy (kcal/mol)
1	C1-C2-C4-C5 -143°; C5-C6-C7-C8 -120°; C11-C12-N13-C14 15°; C12-N13-C14-C15 171°; C12-C18-O19-C20 -98°	0.00
2	C1-C2-C4-C5 144°; C5-C6-C7-C8 180°; C11-C12-N13-C14 -15°; C12-N13-C14-C15 -171°; C12-C18-O19-C20 97°	0.05
3	C1-C2-C4-C5 14°; C5-C6-C7-C8 -1°; C11-C12-N13-C14 32°; C12-N13-C14-C15 44°; C12-C18-O19-C20 96°	1.46
4	C1-C2-C4-C5 14°; C5-C6-C7-C8 60°; C11-C12-N13-C14 36°; C12-N13-C14-C15 160°; C12-C18-O19-C20 96°	1.51
5	C1-C2-C4-C5 146°; C5-C6-C7-C8 2°; C11-C12-N13-C14 -16°; C12-N13-C14-C15 -171°; C12-C18-O19-C20 84°	1.54

CC(=O)c1cc(C(C)(C)C)ccc1NO

conformer	shape	relative energy (kcal/mol)
1	C1-C2-C4-C5 4°; C5-C6-C7-C8 -2°; C12-C13-N14-O15 28°; C13-N14-O15-H32 -123°; hydrogen bond N14-H···O3 1.91 Å	0.00
2	C1-C2-C4-C5 3°; C5-C6-C7-C8 60°; C12-C13-N14-O15 23°; C13-N14-O15-H32 64°; hydrogen bond N14-H···O3 1.90 Å	2.34
3	C1-C2-C4-C5 -4°; C5-C6-C7-C8 0°; C12-C13-N14-O15 128°; C13-N14-O15-H32 89°; hydrogen bond O15-H···O3 1.78 Å	3.38
4	C1-C2-C4-C5 155°; C5-C6-C7-C8 120°; C12-C13-N14-O15 20°; C13-N14-O15-H32 -122°	6.19

CC(=O)c1cc(C(C)C)cc2n[nH]nc12

conformer	shape	relative energy (kcal/mol)
1	C1-C2-C4-C5 -180°; C5-C6-C7-C8 -62°	0.00
2	C1-C2-C4-C5 180°; C5-C6-C7-C8 118°	0.73
3	C1-C2-C4-C5 1°; C5-C6-C7-C8 -61°	3.15
4	C1-C2-C4-C5 -1°; C5-C6-C7-C8 -109°	3.81
5	C1-C2-C4-C5 -2°; C5-C6-C7-C8 119°	3.81

CC(=O)c1cc(C(C)C)nc(NN)c1CCO

conformer	shape	relative energy (kcal/mol)
1	C1-C2-C4-C5 27°; C5-C6-C7-C8 117°; N10-C11-N12-N13 9°; C11-N12-N13-H30 -90°; C11-C14-C15-C16 90°; hydrogen bond N12-H···O17 2.01 Å	0.00
2	C1-C2-C4-C5 34°; C5-C6-C7-C8 120°; N10-C11-N12-N13 13°; C11-N12-N13-H30 26°; C11-C14-C15-C16 82°; hydrogen bond O17-H···O3 1.90 Å	0.60
3	C1-C2-C4-C5 32°; C5-C6-C7-C8 -118°; N10-C11-N12-N13 14°; C11-N12-N13-H30 -87°; C11-C14-C15-C16 85°	2.94
4	C1-C2-C4-C5 -38°; C5-C6-C7-C8 118°; N10-C11-N12-N13 -15°; C11-N12-N13-H30 91°; C11-C14-C15-C16 84°	3.79
5	C1-C2-C4-C5 54°; C5-C6-C7-C8 119°; N10-C11-N12-N13 -118°; C11-N12-N13-H30 -158°; C11-C14-C15-C16 -108°	4.29